Electron affinities of radicals (calculated, gas phase, 298.15 K, ±0.5 kcal/mol)

radical,anion,electron affinity (kcal/mol)
[O]Nc1nccnn1,[O-]Nc1nccnn1,40.9
O[N]c1nccnn1,O[N-]c1nccnn1,55.1